Computed reaction thermochemistry (gas phase, 298.15 K, from a machine-learned potential, ±0.6 kcal/mol)

reaction,type,ΔH (kcal/mol),ΔG (kcal/mol)
OC1CCC(C(F)F)N1 -> FC(F)C1CC=CN1 + O,loss of water,12.7,1.5
OC1CCC(C(F)F)N1 -> O=C1CCC(C(F)F)N1 + [H][H],loss of hydrogen from the alcohol,1.3,-7.4